Reaction enthalpies from bond strengths, calculated (gas phase, 298.15 K, bond dissociation enthalpies in kJ/mol, machine-learned potential, ±1.8 kJ/mol)

NC(=S)CCF + hydrogen fluoride, F → fluorine, FF + CCC(N)=S: ΔH 462 kJ/mol
  broken: F-C in NC(=S)CCF 476, F-H in hydrogen fluoride, F 570
  formed: F-F in fluorine, FF 160, C-H in CCC(N)=S 424